# Proton affinity by substituent, computed (gas phase, 298.15 K, from a machine-learned potential, ±0.02 eV)

substituent: molecule | product | proton affinity (eV)
fluoro: O=C(CF)c1ccccc1 | [OH+]=C(CF)c1ccccc1 | 8.561
phenoxy: O=C(COc1ccccc1)c1ccccc1 | [OH+]=C(COc1ccccc1)c1ccccc1 | 8.788
trifluoromethoxy: O=C(COC(F)(F)F)c1ccccc1 | [OH+]=C(COC(F)(F)F)c1ccccc1 | 8.791
methylsulfonyl: CS(=O)(=O)CC(=O)c1ccccc1 | CS(=O)(=O)CC(=[OH+])c1ccccc1 | 8.915
ethyl: CCCC(=O)c1ccccc1 | CCCC(=[OH+])c1ccccc1 | 9.030
propargyl: C#CCCC(=O)c1ccccc1 | C#CCCC(=[OH+])c1ccccc1 | 9.100
tert-butyl: CC(C)(C)CC(=O)c1ccccc1 | CC(C)(C)CC(=[OH+])c1ccccc1 | 9.122
2-thienyl: O=C(Cc1cccs1)c1ccccc1 | [OH+]=C(Cc1cccs1)c1ccccc1 | 9.194
methoxycarbonyl: COC(=O)CC(=O)c1ccccc1 | COC(=O)CC(=[OH+])c1ccccc1 | 9.370
4-aminophenyl: Nc1ccc(CC(=O)c2ccccc2)cc1 | Nc1ccc(CC(=[OH+])c2ccccc2)cc1 | 9.425
amino: NCC(=O)c1ccccc1 | NCC(=[OH+])c1ccccc1 | 9.434
2-oxopropyl: CC(=O)CCC(=O)c1ccccc1 | CC(=O)CCC(=[OH+])c1ccccc1 | 9.459